Computed proton affinities (gas phase, 298.15 K, from a machine-learned potential, ±0.02 eV):

**O=P(O)(O)C1CCCC(Br)C1**

| ion formed | atom | proton affinity (eV) |
| --- | --- | --- |
| OP(O)(=[OH+])C1CCCC(Br)C1 | O | 9.013 |
| O=P(O)([OH2+])C1CCCC(Br)C1 | O | 7.615 |

**N#CCC(Cl)CC1CC1**

| ion formed | atom | proton affinity (eV) |
| --- | --- | --- |
| [NH+]#CCC(Cl)CC1CC1 | N | 8.245 |

**CC(C)c1cnc(O)nc1**

| ion formed | atom | proton affinity (eV) |
| --- | --- | --- |
| CC(C)c1cnc(O)[nH+]c1 | N | 9.536 |
| CC(C)c1cnc([OH2+])nc1 | O | 7.782 |